# Computed enthalpies of homolysis (isolated molecules, 298.15 K, ±0.03 eV)

## CC(=O)Oc1ccc2ccc(C(=O)O)cc2n1

| bond | radicals formed | enthalpy of homolysis (eV) |
| --- | --- | --- |
| C-O | acetyl radical (C[C]=O) + [O]c1ccc2ccc(C(=O)O)cc2n1 | 3.508 |
| C-C | methyl radical ([CH3]) + O=[C]Oc1ccc2ccc(C(=O)O)cc2n1 | 4.006 |
| C-O | CC([O])=O + O=C(O)c1ccc2cc[c]nc2c1 | 4.251 |
| C-H | [CH2]C(=O)Oc1ccc2ccc(C(=O)O)cc2n1 + hydrogen atom ([H]) | 4.274 |
| C-C | CC(=O)Oc1ccc2cc[c]cc2n1 + O=[C]O | 4.623 |
| C-O | CC(=O)Oc1ccc2ccc([C]=O)cc2n1 + hydroxyl radical ([OH]) | 4.754 |
| O-H | CC(=O)Oc1ccc2ccc(C([O])=O)cc2n1 + hydrogen atom ([H]) | 4.764 |
| C-H | CC(=O)Oc1ccc2[c]cc(C(=O)O)cc2n1 + hydrogen atom ([H]) | 4.915 |
| C-H | CC(=O)Oc1c[c]c2ccc(C(=O)O)cc2n1 + hydrogen atom ([H]) | 4.915 |
| C-H | CC(=O)Oc1[c]cc2ccc(C(=O)O)cc2n1 + hydrogen atom ([H]) | 4.952 |
| C-H | CC(=O)Oc1ccc2c[c]c(C(=O)O)cc2n1 + hydrogen atom ([H]) | 4.977 |
| C-H | CC(=O)Oc1ccc2ccc(C(=O)O)[c]c2n1 + hydrogen atom ([H]) | 5.039 |

## CC(=O)Oc1ccc2ccc(C(=O)O)nc2c1

| bond | radicals formed | enthalpy of homolysis (eV) |
| --- | --- | --- |
| C-O | acetyl radical (C[C]=O) + [O]c1ccc2ccc(C(=O)O)nc2c1 | 3.330 |
| C-C | methyl radical ([CH3]) + O=[C]Oc1ccc2ccc(C(=O)O)nc2c1 | 4.130 |
| C-H | [CH2]C(=O)Oc1ccc2ccc(C(=O)O)nc2c1 + hydrogen atom ([H]) | 4.271 |
| C-O | CC([O])=O + O=C(O)c1ccc2cc[c]cc2n1 | 4.348 |
| C-C | CC(=O)Oc1ccc2cc[c]nc2c1 + O=[C]O | 4.408 |
| C-O | CC(=O)Oc1ccc2ccc([C]=O)nc2c1 + hydroxyl radical ([OH]) | 4.892 |
| O-H | CC(=O)Oc1ccc2ccc(C([O])=O)nc2c1 + hydrogen atom ([H]) | 4.894 |
| C-H | CC(=O)Oc1ccc2[c]cc(C(=O)O)nc2c1 + hydrogen atom ([H]) | 4.904 |
| C-H | CC(=O)Oc1c[c]c2ccc(C(=O)O)nc2c1 + hydrogen atom ([H]) | 4.931 |
| C-H | CC(=O)Oc1[c]cc2ccc(C(=O)O)nc2c1 + hydrogen atom ([H]) | 4.952 |
| C-H | CC(=O)Oc1[c]c2nc(C(=O)O)ccc2cc1 + hydrogen atom ([H]) | 5.015 |
| C-H | CC(=O)Oc1ccc2c[c]c(C(=O)O)nc2c1 + hydrogen atom ([H]) | 5.037 |

## CC(=O)Oc1ccc2ccc(C(C)=O)cc2n1

| bond | radicals formed | enthalpy of homolysis (eV) |
| --- | --- | --- |
| C-O | acetyl radical (C[C]=O) + CC(=O)c1ccc2ccc([O])nc2c1 | 3.492 |
| C-C | CC(=O)Oc1ccc2ccc([C]=O)cc2n1 + methyl radical ([CH3]) | 3.715 |
| C-C | methyl radical ([CH3]) + CC(=O)c1ccc2ccc(O[C]=O)nc2c1 | 4.003 |
| C-H | [CH2]C(=O)c1ccc2ccc(OC(C)=O)nc2c1 + hydrogen atom ([H]) | 4.193 |
| C-O | CC([O])=O + CC(=O)c1ccc2cc[c]nc2c1 | 4.253 |
| C-C | CC(=O)Oc1ccc2cc[c]cc2n1 + acetyl radical (C[C]=O) | 4.260 |
| C-H | [CH2]C(=O)Oc1ccc2ccc(C(C)=O)cc2n1 + hydrogen atom ([H]) | 4.275 |
| C-H | CC(=O)Oc1ccc2[c]cc(C(C)=O)cc2n1 + hydrogen atom ([H]) | 4.899 |
| C-H | CC(=O)Oc1c[c]c2ccc(C(C)=O)cc2n1 + hydrogen atom ([H]) | 4.915 |
| C-H | CC(=O)Oc1ccc2c[c]c(C(C)=O)cc2n1 + hydrogen atom ([H]) | 4.925 |
| C-H | CC(=O)Oc1ccc2ccc(C(C)=O)[c]c2n1 + hydrogen atom ([H]) | 4.952 |
| C-H | CC(=O)Oc1[c]cc2ccc(C(C)=O)cc2n1 + hydrogen atom ([H]) | 4.954 |